## Calculated acidities (isolated molecules, 298.15 K, ±1.9 kJ/mol)

### Nc1ccc(C=O)s1

ion formed: atom; deprotonation enthalpy (kJ/mol)
[NH-]c1ccc(C=O)s1: N; 1424.1

### Nc1ccc(CO)s1

[NH-]c1ccc(CO)s1: N; 1485.0
Nc1ccc(C[O-])s1: O; 1543.2

### Nc1ccc(S)s1

Nc1ccc([S-])s1: S; 1417.8
[NH-]c1ccc(S)s1: N; 1477.2

### O=C(O)c1ccc(O)s1

O=C(O)c1ccc([O-])s1: O; 1349.9
O=C([O-])c1ccc(O)s1: O; 1412.1